## Bonds broken and formed (calculated, gas phase, 298.15 K, bond dissociation enthalpies in kJ/mol, from a machine-learned potential, ±2 kJ/mol)

COCC(C)CC#N + S (hydrogen sulfide) -> CC(S)CC#N + COC (dimethyl ether): ΔH 34.4 kJ/mol
  broken: C-C in COCC(C)CC#N 368.3, S-H in S (hydrogen sulfide) 380.5
  formed: C-S in CC(S)CC#N 312.4, C-H in COC (dimethyl ether) 402.0

CC(C)C(C)C(=O)O + CCl (chloromethane) -> C (methane) + CC(C)C(C)(Cl)C(=O)O: ΔH -18.0 kJ/mol
  broken: H-C in CC(C)C(C)C(=O)O 378.1, C-Cl in CCl (chloromethane) 349.7
  formed: H-C in C (methane) 438.0, C-Cl in CC(C)C(C)(Cl)C(=O)O 307.8